**Bonds broken and formed (calculated, isolated molecules, 298.15 K, bond dissociation enthalpies in kcal/mol, from a machine-learned potential, ±0.5 kcal/mol)**

FC1COC(C2CC2)C1 + CCl → C + FC1COC(C2CC2Cl)C1: ΔH -3.9 kcal/mol
  broken: H-C in FC1COC(C2CC2)C1 109.0, C-Cl in CCl 83.6
  formed: H-C in C 104.7, C-Cl in FC1COC(C2CC2Cl)C1 91.8